Electron affinities of radicals (computed, gas phase, 298.15 K, from a machine-learned potential, ±2 kJ/mol)

radical,anion,electron affinity (kJ/mol)
[CH2]C(=O)OC1CCC(=O)C(C(F)(F)F)C1,[CH2-]C(=O)OC1CCC(=O)C(C(F)(F)F)C1,213.7
CC(=O)OC1C[CH]C(=O)C(C(F)(F)F)C1,CC(=O)OC1C[CH-]C(=O)C(C(F)(F)F)C1,217.3
CC(=O)OC1CCC(=O)[C](C(F)(F)F)C1,CC(=O)OC1CCC(=O)[C-](C(F)(F)F)C1,258.1
[CH2]C(=O)OC1CCC(=O)C(C(N)=O)C1,[CH2-]C(=O)OC1CCC(=O)C(C(N)=O)C1,211.2
CC(=O)OC1C[CH]C(=O)C(C(N)=O)C1,CC(=O)OC1C[CH-]C(=O)C(C(N)=O)C1,233.1
CC(=O)OC1CCC(=O)[C](C(N)=O)C1,CC(=O)OC1CCC(=O)[C-](C(N)=O)C1,265.7
CC(=O)OC1CCC(=O)C(C([NH])=O)C1,CC(=O)OC1CCC(=O)C(C([NH-])=O)C1,337.8
[CH2]C(=O)OC1CCC(=O)C(C)C1,[CH2-]C(=O)OC1CCC(=O)C(C)C1,201.3
CC(=O)OC1C[CH]C(=O)C(C)C1,CC(=O)OC1C[CH-]C(=O)C(C)C1,181.0
C[C]1CC(OC(C)=O)CCC1=O,CC(=O)OC1CCC(=O)[C-](C)C1,166.4
[CH2]C(=O)OC1CCC(=O)C(C=O)C1,[CH2-]C(=O)OC1CCC(=O)C(C=O)C1,216.8
CC(=O)OC1C[CH]C(=O)C(C=O)C1,CC(=O)OC1C[CH-]C(=O)C(C=O)C1,213.3
CC(=O)OC1CCC(=O)[C](C=O)C1,CC(=O)OC1CCC(=O)[C-](C=O)C1,278.7
[CH2]C(=O)OC1CCC(=O)C(CO)C1,[CH2-]C(=O)OC1CCC(=O)C(CO)C1,203.5
CC(=O)OC1C[CH]C(=O)C(CO)C1,CC(=O)OC1C[CH-]C(=O)C(CO)C1,227.6
CC(=O)OC1CCC(=O)[C](CO)C1,CC(=O)OC1CCC(=O)[C-](CO)C1,215.6
CC(=O)OC1CCC(=O)C(C[O])C1,CC(=O)OC1CCC(=O)C(C[O-])C1,229.7
[CH2]C(=O)OC1CCC(=O)C(Cc2ccccc2)C1,[CH2-]C(=O)OC1CCC(=O)C(Cc2ccccc2)C1,205.0
CC(=O)OC1C[CH]C(=O)C(Cc2ccccc2)C1,CC(=O)OC1C[CH-]C(=O)C(Cc2ccccc2)C1,202.8
CC(=O)OC1CCC(=O)[C](Cc2ccccc2)C1,CC(=O)OC1CCC(=O)[C-](Cc2ccccc2)C1,191.0
[CH2]C(=O)OC1CCC(=O)C(N(C)C)C1,[CH2-]C(=O)OC1CCC(=O)C(N(C)C)C1,196.6
CC(=O)OC1C[CH]C(=O)C(N(C)C)C1,CC(=O)OC1C[CH-]C(=O)C(N(C)C)C1,188.3
CC(=O)OC1CCC(=O)[C](N(C)C)C1,CC(=O)OC1CCC(=O)[C-](N(C)C)C1,141.5
[CH2]C(=O)OC1CCC(=O)C(N)C1,[CH2-]C(=O)OC1CCC(=O)C(N)C1,204.3
CC(=O)OC1C[CH]C(=O)C(N)C1,CC(=O)OC1C[CH-]C(=O)C(N)C1,197.8
CC(=O)OC1CCC(=O)[C](N)C1,CC(=O)OC1CCC(=O)[C-](N)C1,119.6
CC(=O)OC1CCC(=O)C([NH])C1,CC(=O)OC1CCC(=O)C([NH-])C1,147.5